Computed isomers (isolated molecules, 298.15 K, machine-learned potential, ±0.2 kcal/mol)

C8H13NOS:

| isomer | relative enthalpy (kcal/mol) |
| --- | --- |
| CC(=O)[C@H]1CS[C@@H]2CCN[C@@H]21 | 0.0 |
| CC(=O)[C@H]1CS[C@H]2CCN[C@H]21 | 0.5 |
| CC(=O)[C@H]1CS[C@H]2CCN[C@@H]21 | 9.8 |
| CC(=O)[C@H]1CS[C@@H]2CCN[C@H]21 | 10.6 |

C9H6N10O5:

| isomer | relative enthalpy (kcal/mol) |
| --- | --- |
| O=C/C(=N/O)n1cnnc1Oc1nn[nH]c1/C=C(/O)c1nnon1 | 5.8 |
| O=C/C(=N\O)n1cnnc1Oc1nn[nH]c1/C=C(/O)c1nnon1 | 8.5 |
| O=C/C(=N\O)n1cnnc1Oc1nn[nH]c1/C=C(\O)c1nnon1 | 4.0 |
| O=C/C(=N/O)n1cnnc1Oc1nn[nH]c1/C=C(\O)c1nnon1 | 0.0 |

C6H13N3O2:

| isomer | relative enthalpy (kcal/mol) |
| --- | --- |
| NC[C@H](N)C(=O)NC[C@H]1CO1 | 0.1 |
| NC[C@H](N)C(=O)NC[C@@H]1CO1 | 0.0 |